## Conformers of COC[C@H](Cc1ccncc1)OC(C)=O, computed (gas phase, atoms numbered as in the SMILES, hydrogens last, ±0.1 kcal/mol)

conformer	shape	ΔE (kcal/mol)
1	C1-O2-C3-C4 179°; O2-C3-C4-C5 -57°; C3-C4-C5-C6 -59°; C4-C5-C6-C7 -90°; C3-C4-O12-C13 -159°	0.00
2	C1-O2-C3-C4 -180°; O2-C3-C4-C5 -57°; C3-C4-C5-C6 -60°; C4-C5-C6-C7 -91°; C3-C4-O12-C13 -159°	0.00
3	C1-O2-C3-C4 180°; O2-C3-C4-C5 50°; C3-C4-C5-C6 61°; C4-C5-C6-C7 -97°; C3-C4-O12-C13 -80°	0.21
4	C1-O2-C3-C4 -179°; O2-C3-C4-C5 -57°; C3-C4-C5-C6 -53°; C4-C5-C6-C7 -82°; C3-C4-O12-C13 -84°	0.28
5	C1-O2-C3-C4 -177°; O2-C3-C4-C5 -63°; C3-C4-C5-C6 175°; C4-C5-C6-C7 96°; C3-C4-O12-C13 -87°	0.47